**Heats of reaction, calculated (isolated molecules, 298.15 K, machine-learned potential, ±0.8 kcal/mol)**

reaction: heat of reaction (kcal/mol); ΔG (kcal/mol); log10 K
- O=C(O)c1cccc(CCC2CC2)c1 + C -> CCC1CC1 + Cc1cccc(C(=O)O)c1: 3.3; 0.0; -0.0
- O=C(O)c1cccc(CCC2CC2)c1 + [H][H] -> CC(C)CCc1cccc(C(=O)O)c1: -37.3; -29.2; 21.4
- O=C(O)c1cccc(CCCc2ccccc2)c1 + C -> Cc1cccc(CCCc2ccccc2)c1 + O=CO: 10.4; 7.4; -5.4
- O=C(O)c1cccc(CCCc2ccccc2)c1 -> c1ccc(CCCc2ccccc2)cc1 + O=C=O: -3.4; -14.2; 10.4
- O=C(O)c1cccc(CCCl)c1 + ClCl -> O=C(O)c1cccc(CC(Cl)Cl)c1 + Cl: -27.2; -26.1; 19.2
- O=C(O)c1cccc(CCCl)c1 + CN -> CNC(=O)c1cccc(CCCl)c1 + O: -5.8; -4.8; 3.5
- O=C(O)c1cccc(CCF)c1 + CO -> COC(=O)c1cccc(CCF)c1 + O: -5.0; -3.7; 2.7
- O=C(O)c1cccc(CCF)c1 + CN -> CNC(=O)c1cccc(CCF)c1 + O: -5.9; -5.0; 3.7